Geometry, computed (isolated molecules, Å, at the energy minimum)

C=CCO/C(=N/O)n1cnnn1, C5H7N5O2

Rotational constants (GHz): 1.764, 0.549, 0.435

19
C=CCO/C(=N/O)n1cnnn1 C5H7N5O2
C -2.164 3.064 0.774
C -1.942 1.762 0.927
C -0.573 1.182 0.985
O -0.505 0.157 -0.028
C 0.615 -0.548 -0.051
N 1.622 -0.253 0.675
O 2.679 -1.162 0.501
N 0.538 -1.618 -0.960
C 1.480 -2.198 -1.736
N 0.925 -3.149 -2.437
N -0.393 -3.157 -2.068
N -0.643 -2.253 -1.199
H -3.166 3.466 0.770
H -1.347 3.763 0.654
H -2.764 1.067 1.036
H 0.193 1.932 0.791
H -0.365 0.716 1.949
H 3.301 -0.870 1.171
H 2.509 -1.901 -1.752

C=CCOC(=O)C#Cc1c(C(N)=O)nsc1CN, C11H11N3O3S

Rotational constants (GHz): 0.555, 0.191, 0.151

29
C=CCOC(=O)C#Cc1c(C(N)=O)nsc1CN C11H11N3O3S
C 0.931 -2.378 3.863
C 2.184 -2.684 3.541
C 2.969 -2.044 2.441
O 2.194 -1.083 1.714
C 1.505 -1.572 0.674
O 1.532 -2.715 0.296
C 0.711 -0.539 0.049
C 0.025 0.295 -0.492
C -0.847 1.158 -1.204
C -0.967 2.575 -1.099
C -0.141 3.434 -0.190
N -0.476 4.743 -0.220
O 0.741 2.963 0.499
N -1.871 3.134 -1.879
S -2.628 1.984 -2.776
C -1.749 0.679 -2.134
C -1.994 -0.733 -2.553
N -2.738 -0.745 -3.809
H 0.381 -1.616 3.329
H 0.429 -2.884 4.673
H 2.719 -3.446 4.095
H 3.348 -2.799 1.754
H 3.807 -1.479 2.846
H 0.048 5.385 0.342
H -1.201 5.061 -0.836
H -1.037 -1.262 -2.578
H -2.602 -1.220 -1.789
H -2.121 -0.562 -4.589
H -3.154 -1.652 -3.966